# Geometry and vibrations of CC(=O)NCC(=O)OC(=O)Cc1ccccc1, C12H13NO4 (calculated, isolated molecules, Å, at the energy minimum)

Frequencies (harmonic, cm-1): 8, 50, 52, 57, 66, 93, 99, 106, 122, 182, 216, 269, 288, 309, 359, 410, 411, 419, 472, 490, 518, 528, 613, 626, 635, 647, 705, 708, 736, 776, 788, 862, 865, 874, 932, 961, 963, 992, 1000, 1010, 1019, 1050, 1055, 1066, 1100, 1127, 1153, 1172, 1176, 1201, 1224, 1271, 1283, 1322, 1325, 1346, 1370, 1383, 1407, 1448, 1474, 1484, 1489, 1492, 1532, 1543, 1633, 1651, 1753, 1794, 1870, 3053, 3082, 3093, 3129, 3148, 3153, 3169, 3177, 3180, 3190, 3198, 3209, 3660
Zero-point energy: 621.3 kJ/mol
Entropy at 298.15 K (vibrations below 60 cm^-1 counted as 60): 546.7 J/(mol K)
Rotational constants (GHz): 0.761, 0.376, 0.307

30
CC(=O)NCC(=O)OC(=O)Cc1ccccc1 C12H13NO4
O -2.3786 1.1358 -0.6578
C -2.0877 -0.0311 -0.6296
O -1.6826 -0.7317 -1.7156
N 0.3582 1.2039 -1.7401
H -0.0131 1.1881 -3.7859
C 1.2452 -1.5335 2.2600
H 2.3217 -0.2206 3.5732
H 1.9818 -2.3228 2.3108
H -1.1986 2.0583 -2.7960
H -1.4018 1.2712 2.0627
H 0.6291 1.5815 3.4366
H 2.7721 -0.5379 -0.3424
C 1.4371 -0.3529 2.9669
H 1.8125 0.7804 0.3630
C -0.5569 1.1828 -2.8441
H -0.0438 -2.6245 0.9326
C -0.6571 0.4875 2.1171
H -2.9892 -0.5982 1.1814
O 1.5231 -0.5149 -2.5948
H 0.1522 1.7696 -0.9376
C -1.4622 -0.0326 -2.9147
H -2.2214 -1.9407 0.3091
C 0.4857 0.6608 2.8889
C 0.1030 -1.7048 1.4831
C 1.3820 0.3027 -1.7037
C 2.3194 0.4291 -0.5341
C -2.1194 -0.8991 0.6007
C -0.8604 -0.7018 1.4149
H 3.1058 1.1377 -0.7925
O -1.9558 -0.4424 -3.9121